# Calculated bond dissociation enthalpy by substituent (isolated molecules, 298.15 K, ±2 kJ/mol)

substituent: molecule; product; bond dissociation enthalpy (kJ/mol)
H: CC(C#N)OC(F)(F)F; [CH3] + N#C[CH]OC(F)(F)F; 351.4
cyano: N#CCC(C#N)OC(F)(F)F; [CH2]C#N + N#C[CH]OC(F)(F)F; 299.2
carbamoyl: N#CC(CC(N)=O)OC(F)(F)F; N#C[CH]OC(F)(F)F + [CH2]C(N)=O; 333.4
chloro: N#CC(CCl)OC(F)(F)F; N#C[CH]OC(F)(F)F + [CH2]Cl; 328.6
dihydroxyboryl: N#CC(CB(O)O)OC(F)(F)F; N#C[CH]OC(F)(F)F + [CH2]B(O)O; 333.4

nitro: CN(C)CNS(=O)(=O)c1cccc([N+](=O)[O-])c1; CN(C)[CH]NS(=O)(=O)c1cccc([N+](=O)[O-])c1 + [H]; 384.5
formyl: CN(C)CNS(=O)(=O)c1cccc(C=O)c1; CN(C)[CH]NS(=O)(=O)c1cccc(C=O)c1 + [H]; 380.8
H: CN(C)CNS(=O)(=O)c1ccccc1; CN(C)[CH]NS(=O)(=O)c1ccccc1 + [H]; 382.7
ethynyl: C#Cc1cccc(S(=O)(=O)NCN(C)C)c1; C#Cc1cccc(S(=O)(=O)N[CH]N(C)C)c1 + [H]; 381.1
bromo: CN(C)CNS(=O)(=O)c1cccc(Br)c1; CN(C)[CH]NS(=O)(=O)c1cccc(Br)c1 + [H]; 381.7

chloromethyl: N#CC(N)(CCl)CCl; N#C[C](CCl)CCl + [NH2]; 327.4
difluoromethyl: N#CC(N)(CCl)C(F)F; N#C[C](CCl)C(F)F + [NH2]; 339.3
H: N#CC(N)CCl; N#C[CH]CCl + [NH2]; 331.1
cyano: N#CC(N)(C#N)CCl; N#C[C](C#N)CCl + [NH2]; 302.9
phenoxy: N#CC(N)(CCl)Oc1ccccc1; N#C[C](CCl)Oc1ccccc1 + [NH2]; 331.8